**Bond strengths (calculated, gas phase, 298.15 K, some bonds left out, machine-learned potential, ±2 kJ/mol)**

O=C(O)C1CCCC([N+](=O)[O-])N1

bond	radicals formed	bond dissociation enthalpy (kJ/mol)
C-O	O=[C]C1CCCC([N+](=O)[O-])N1 + [OH]	459
C-C	O=[C]O + O=[N+]([O-])C1CCC[CH]N1	361
O-H	[O]C(=O)C1CCCC([N+](=O)[O-])N1 + [H]	463
C-H	O=C(O)C1[CH]CCC([N+](=O)[O-])N1 + [H]	424
C-H	O=C(O)C1C[CH]CC([N+](=O)[O-])N1 + [H]	417
N-H	O=C(O)C1CCCC([N+](=O)[O-])[N]1 + [H]	421
C-N	O=C(O)C1CCC[CH]N1 + O=[N+][O-]	248

O=CC1CCCC(Br)N1

bond	radicals formed	bond dissociation enthalpy (kJ/mol)
C-C	[CH]=O + BrC1CCC[CH]N1	325
C-Br	O=CC1CCC[CH]N1 + [Br]	300
C-H	O=[C]C1CCCC(Br)N1 + [H]	379
C-H	O=CC1[CH]CCC(Br)N1 + [H]	422
C-H	O=CC1C[CH]CC(Br)N1 + [H]	418
C-H	O=CC1CCC[C](Br)N1 + [H]	411
N-H	O=CC1CCCC(Br)[N]1 + [H]	422

O=CC1CCCC(C(F)(F)F)N1

bond	radicals formed	bond dissociation enthalpy (kJ/mol)
C-C	[CH]=O + FC(F)(F)C1CCC[CH]N1	318
C-C	O=CC1CCC[CH]N1 + F[C](F)F	392
C-F	O=CC1CCCC([C](F)F)N1 + [F]	531
C-H	O=[C]C1CCCC(C(F)(F)F)N1 + [H]	370
C-H	O=CC1[CH]CCC(C(F)(F)F)N1 + [H]	419
C-H	O=CC1C[CH]CC(C(F)(F)F)N1 + [H]	417
C-H	O=CC1CC[CH]C(C(F)(F)F)N1 + [H]	421
C-H	O=CC1CCC[C](C(F)(F)F)N1 + [H]	383
N-H	O=CC1CCCC(C(F)(F)F)[N]1 + [H]	402

O=CC1CCCC(C2CC2)N1

bond	radicals formed	bond dissociation enthalpy (kJ/mol)
C-C	[CH]=O + [CH]1CCCC(C2CC2)N1	319
C-C	O=CC1CCC[CH]N1 + [CH]1CC1	395
C-H	O=[C]C1CCCC(C2CC2)N1 + [H]	376
C-H	O=CC1[CH]CCC(C2CC2)N1 + [H]	423
C-H	O=CC1C[CH]CC(C2CC2)N1 + [H]	415
C-H	O=CC1CC[CH]C(C2CC2)N1 + [H]	425
C-H	O=CC1CCC[C](C2CC2)N1 + [H]	381
C-H	O=CC1CCCC([C]2CC2)N1 + [H]	451
C-H	O=CC1CCCC(C2[CH]C2)N1 + [H]	455
N-H	O=CC1CCCC(C2CC2)[N]1 + [H]	401

O=CC1CCCC(C=O)N1

bond	radicals formed	bond dissociation enthalpy (kJ/mol)
C-C	[CH]=O + O=CC1CCC[CH]N1	321
C-H	O=[C]C1CCCC(C=O)N1 + [H]	376
C-H	O=CC1[CH]CCC(C=O)N1 + [H]	418
C-H	O=CC1C[CH]CC(C=O)N1 + [H]	416
N-H	O=CC1CCCC(C=O)[N]1 + [H]	399

O=CC1CCCC(CO)N1

bond	radicals formed	bond dissociation enthalpy (kJ/mol)
C-C	[CH]=O + OCC1CCC[CH]N1	321
C-C	O=CC1CCC[CH]N1 + [CH2]O	347
C-O	[CH2]C1CCCC(C=O)N1 + [OH]	401
C-H	O=[C]C1CCCC(CO)N1 + [H]	371
C-H	O=CC1[CH]CCC(CO)N1 + [H]	420
C-H	O=CC1C[CH]CC(CO)N1 + [H]	416
C-H	O=CC1CC[CH]C(CO)N1 + [H]	420
C-H	O=CC1CCC[C](CO)N1 + [H]	385
C-H	O=CC1CCCC([CH]O)N1 + [H]	395
O-H	[O]CC1CCCC(C=O)N1 + [H]	443
N-H	O=CC1CCCC(CO)[N]1 + [H]	399